Computed vibrations (gas phase, harmonic):

**CO[C@@H]1NCCC[C@]1(O)OCc1ccccc1, C13H19NO3**

Frequencies (harmonic, cm-1): 35, 50, 70, 106, 130, 135, 167, 191, 214, 228, 248, 309, 313, 322, 350, 378, 387, 409, 445, 470, 486, 540, 568, 593, 621, 627, 658, 708, 747, 772, 793, 824, 861, 877, 900, 922, 931, 970, 988, 1005, 1011, 1018, 1024, 1034, 1048, 1054, 1064, 1106, 1114, 1135, 1149, 1162, 1172, 1188, 1196, 1200, 1222, 1235, 1243, 1247, 1299, 1307, 1332, 1346, 1355, 1372, 1389, 1394, 1403, 1412, 1427, 1468, 1485, 1487, 1487, 1493, 1499, 1502, 1506, 1521, 1533, 1634, 1655, 3006, 3016, 3036, 3045, 3045, 3053, 3082, 3090, 3091, 3103, 3109, 3145, 3164, 3179, 3190, 3201, 3207, 3536, 3815
Zero-point energy: 815.8 kJ/mol
Entropy at 298.15 K (vibrations below 60 cm^-1 counted as 60): 519.7 J/(mol K)
Rotational constants (GHz): 0.957, 0.333, 0.296

**CO[C@@H]1NCCC[C@@H]1OC(F)(F)F, C7H12F3NO2**

Frequencies (harmonic, cm-1): 26, 59, 70, 86, 132, 165, 212, 224, 301, 307, 320, 364, 419, 466, 480, 527, 557, 631, 640, 674, 702, 774, 838, 884, 892, 923, 949, 986, 1030, 1075, 1091, 1112, 1136, 1161, 1178, 1184, 1189, 1198, 1234, 1243, 1270, 1298, 1327, 1338, 1352, 1382, 1384, 1395, 1419, 1436, 1482, 1489, 1499, 1501, 1509, 1520, 1524, 3008, 3011, 3038, 3044, 3060, 3088, 3093, 3096, 3099, 3117, 3142, 3544
Zero-point energy: 531.8 kJ/mol
Entropy at 298.15 K (vibrations below 60 cm^-1 counted as 60): 466.0 J/(mol K)
Rotational constants (GHz): 1.239, 0.553, 0.450

**CO[C@@H]1NCCC[C@H]1OC(F)(F)F, C7H12F3NO2**

Frequencies (harmonic, cm-1): 36, 57, 79, 97, 132, 159, 204, 234, 270, 305, 340, 410, 416, 472, 481, 516, 525, 564, 631, 664, 683, 800, 864, 878, 897, 936, 953, 997, 1044, 1074, 1088, 1137, 1152, 1159, 1180, 1182, 1190, 1209, 1238, 1256, 1270, 1308, 1324, 1338, 1354, 1364, 1380, 1392, 1401, 1436, 1470, 1485, 1494, 1498, 1500, 1509, 1523, 2976, 3019, 3026, 3034, 3041, 3070, 3085, 3095, 3100, 3109, 3153, 3495
Zero-point energy: 530.9 kJ/mol
Entropy at 298.15 K (vibrations below 60 cm^-1 counted as 60): 465.2 J/(mol K)
Rotational constants (GHz): 1.141, 0.574, 0.423

**CO[C@@H]1NCCCCC[C@@H]1OC1CCCCC1, C14H27NO2**

Frequencies (harmonic, cm-1): 36, 37, 58, 76, 99, 121, 144, 175, 200, 220, 230, 240, 245, 272, 296, 332, 346, 362, 382, 404, 440, 458, 462, 479, 495, 548, 562, 662, 767, 792, 799, 801, 829, 838, 857, 865, 885, 905, 916, 934, 944, 978, 990, 1002, 1011, 1047, 1056, 1071, 1072, 1092, 1106, 1122, 1129, 1136, 1152, 1168, 1182, 1184, 1189, 1216, 1219, 1228, 1253, 1278, 1284, 1290, 1290, 1312, 1319, 1329, 1340, 1348, 1366, 1371, 1383, 1384, 1386, 1394, 1397, 1400, 1403, 1406, 1413, 1425, 1440, 1467, 1475, 1480, 1486, 1491, 1492, 1494, 1494, 1498, 1505, 1510, 1512, 1516, 1524, 2960, 2993, 2999, 3002, 3015, 3017, 3019, 3020, 3022, 3022, 3024, 3031, 3036, 3038, 3051, 3059, 3070, 3075, 3076, 3076, 3080, 3085, 3087, 3098, 3137, 3139, 3609
Zero-point energy: 1063.8 kJ/mol
Entropy at 298.15 K (vibrations below 60 cm^-1 counted as 60): 551.8 J/(mol K)
Rotational constants (GHz): 0.669, 0.307, 0.270

**CO[C@@H]1NCCCCC[C@H]1OC1CCCCC1, C14H27NO2**

Frequencies (harmonic, cm-1): 35, 41, 47, 74, 93, 125, 153, 171, 207, 217, 223, 232, 255, 270, 308, 325, 347, 369, 386, 434, 445, 469, 471, 488, 508, 516, 560, 612, 704, 763, 799, 802, 811, 855, 862, 876, 903, 907, 918, 944, 970, 980, 994, 1024, 1045, 1048, 1062, 1071, 1081, 1092, 1121, 1128, 1133, 1141, 1155, 1169, 1176, 1183, 1184, 1192, 1218, 1225, 1248, 1274, 1281, 1288, 1289, 1291, 1307, 1335, 1341, 1346, 1361, 1370, 1371, 1379, 1385, 1385, 1389, 1390, 1396, 1400, 1410, 1418, 1435, 1467, 1481, 1486, 1490, 1491, 1492, 1494, 1498, 1500, 1504, 1512, 1514, 1522, 1524, 2988, 3004, 3005, 3014, 3017, 3019, 3019, 3022, 3023, 3023, 3030, 3032, 3038, 3040, 3056, 3064, 3068, 3072, 3074, 3076, 3080, 3081, 3083, 3086, 3090, 3138, 3607
Zero-point energy: 1063.7 kJ/mol
Entropy at 298.15 K (vibrations below 60 cm^-1 counted as 60): 552.2 J/(mol K)
Rotational constants (GHz): 0.732, 0.277, 0.235